Computed acidities of CC(=O)CN(C)C(=O)CP(C)C (isolated molecules, 298.15 K, ±2 kJ/mol):

ion formed: atom; deprotonation enthalpy (kJ/mol)
CC(=O)[CH-]N(C)C(=O)CP(C)C: C; 1483.3
[CH2-]C(=O)CN(C)C(=O)CP(C)C: C; 1496.0
CC(=O)CN(C)C(=O)[CH-]P(C)C: C; 1497.0